Isomers, calculated (gas phase, 298.15 K)

C3H5NO3S (±1.5 kJ/mol)

{"isomer": "O=C(O)C/C(S)=N/O", "relative_enthalpy_kj_per_mol": 0.0}
{"isomer": "O=[N+]([O-])/C=C(\\O)CS", "relative_enthalpy_kj_per_mol": 192.4}
{"isomer": "O=[N+]([O-])C/C(O)=C/S", "relative_enthalpy_kj_per_mol": 212.6}
{"isomer": "O=[N+]([O-])[C@H](O)/C=C/S", "relative_enthalpy_kj_per_mol": 225.6}

C8H10F2O2 (±0.9 kJ/mol)

{"isomer": "O=C1[C@H](C(F)F)CC[C@H]1[C@@H]1CO1", "relative_enthalpy_kj_per_mol": 0.0}
{"isomer": "O=C1[C@H](C(F)F)CC[C@H]1[C@H]1CO1", "relative_enthalpy_kj_per_mol": 0.9}
{"isomer": "O=C1[C@@H](C(F)F)CC[C@H]1[C@H]1CO1", "relative_enthalpy_kj_per_mol": 2.2}
{"isomer": "O=C1[C@@H](C(F)F)CC[C@H]1[C@@H]1CO1", "relative_enthalpy_kj_per_mol": 3.7}

C4H8N2O (±0.7 kJ/mol)

{"isomer": "N/C=C\\CC(N)=O", "relative_enthalpy_kj_per_mol": 0.0}
{"isomer": "N/C=C/CC(N)=O", "relative_enthalpy_kj_per_mol": 7.8}

C4H5N3O (±0.8 kJ/mol)

{"isomer": "O/N=C\\n1cccn1", "relative_enthalpy_kj_per_mol": 0.0}
{"isomer": "O/N=C/n1cccn1", "relative_enthalpy_kj_per_mol": 0.8}

C6H11NO3 (±1.9 kJ/mol)

{"isomer": "CO[C@H]1CCN(C(=O)O)C1", "relative_enthalpy_kj_per_mol": 0.0}
{"isomer": "CCOC(=O)[C@H](N)C(C)=O", "relative_enthalpy_kj_per_mol": 8.3}
{"isomer": "CC(=O)COC(=O)[C@H](C)N", "relative_enthalpy_kj_per_mol": 8.3}
{"isomer": "C=CCOC(=O)[C@H](N)CO", "relative_enthalpy_kj_per_mol": 84.9}
{"isomer": "CC(=O)O[C@H]1CCN(O)C1", "relative_enthalpy_kj_per_mol": 149.8}
{"isomer": "CC(=O)ON1CC[C@H](O)C1", "relative_enthalpy_kj_per_mol": 161.6}

C5H11NO2 (±0.8 kJ/mol)

{"isomer": "N/C=C\\OCCCO", "relative_enthalpy_kj_per_mol": 0.0}
{"isomer": "N/C=C/OCCCO", "relative_enthalpy_kj_per_mol": 13.4}

C11H10OS (±2 kJ/mol)

{"isomer": "OCc1cccc(-c2cccs2)c1", "relative_enthalpy_kj_per_mol": 0.0}
{"isomer": "Oc1ccc(Cc2ccccc2)s1", "relative_enthalpy_kj_per_mol": 15.5}
{"isomer": "CSc1cccc(-c2ccco2)c1", "relative_enthalpy_kj_per_mol": 31.2}
{"isomer": "CSc1ccc(-c2ccco2)cc1", "relative_enthalpy_kj_per_mol": 31.6}
{"isomer": "C=Cc1cc2ccc(SC)cc2o1", "relative_enthalpy_kj_per_mol": 44.9}
{"isomer": "C=Cc1ccc2cc(SC)oc2c1", "relative_enthalpy_kj_per_mol": 57.8}
{"isomer": "Sc1ccc2cc(C3CC3)oc2c1", "relative_enthalpy_kj_per_mol": 75.3}
{"isomer": "Sc1cc2ccc(C3CC3)cc2o1", "relative_enthalpy_kj_per_mol": 89.7}

C8H13N3O4 (±1 kJ/mol)

{"isomer": "COC(=O)[C@]1(C(N)=O)CNC[C@H]1C(N)=O", "relative_enthalpy_kj_per_mol": 0.0}
{"isomer": "COC(=O)[C@]1(C(N)=O)CNC[C@@H]1C(N)=O", "relative_enthalpy_kj_per_mol": 7.3}